## Conformers, computed (gas phase, atoms numbered as in the SMILES, hydrogens last, from a machine-learned potential, ±0.1 kcal/mol)

### CO/C=N\C(=O)CCC#N

{"conformer": "1", "shape": "C1-O2-C3-N4 2°; C3-N4-C5-O6 64°; N4-C5-C7-C8 165°; C5-C7-C8-C9 -68°", "delta_e_kcal_per_mol": 0.00}
{"conformer": "2", "shape": "C1-O2-C3-N4 2°; C3-N4-C5-O6 56°; N4-C5-C7-C8 23°; C5-C7-C8-C9 63°", "delta_e_kcal_per_mol": 1.07}
{"conformer": "3", "shape": "C1-O2-C3-N4 1°; C3-N4-C5-O6 63°; N4-C5-C7-C8 -176°; C5-C7-C8-C9 -179°", "delta_e_kcal_per_mol": 1.42}
{"conformer": "4", "shape": "C1-O2-C3-N4 -178°; C3-N4-C5-O6 93°; N4-C5-C7-C8 -176°; C5-C7-C8-C9 -180°", "delta_e_kcal_per_mol": 1.53}

18
CO/C=N\C(=O)CCC#N conformer 1, 0.00 kcal/mol
C -1.3861 -1.5303 0.7311
O -0.4723 -2.6169 0.5295
C 0.7828 -2.3525 0.1844
N 1.3896 -1.2538 0.0174
C 1.0100 0.0343 0.3454
O 0.8405 0.4233 1.4811
C 1.0009 0.9840 -0.8372
C 0.2495 2.2710 -0.5128
C -1.1804 2.0089 -0.3447
N -2.3006 1.7443 -0.2354
H -1.4029 -0.8794 -0.1410
H -1.1135 -0.9588 1.6132
H -2.3578 -1.9926 0.8539
H 1.3129 -3.2783 -0.0036
H 0.5813 0.4839 -1.7093
H 2.0406 1.2143 -1.0736
H 0.3753 3.0002 -1.3109
H 0.6303 2.6984 0.4124

18
CO/C=N\C(=O)CCC#N conformer 2, 1.07 kcal/mol
C -2.0332 1.0890 0.4347
O -1.0657 1.9838 1.0022
C 0.2073 1.8882 0.6534
N 0.8035 1.1269 -0.1688
C 0.2943 0.3160 -1.1683
O -0.4209 0.7064 -2.0660
C 0.8641 -1.0914 -1.1864
C 1.4572 -1.5790 0.1338
C 0.4480 -1.6459 1.1908
N -0.3804 -1.6775 1.9972
H -1.7196 0.0586 0.5880
H -2.1632 1.2965 -0.6230
H -2.9458 1.2762 0.9876
H 0.7970 2.5858 1.2366
H 1.6477 -1.0975 -1.9452
H 0.0763 -1.7556 -1.5361
H 1.8851 -2.5723 0.0068
H 2.2484 -0.9082 0.4629

18
CO/C=N\C(=O)CCC#N conformer 3, 1.42 kcal/mol
C 0.1122 -0.2932 -2.5069
O 1.0254 0.7969 -2.6559
C 1.5502 1.3547 -1.5663
N 1.4093 1.0833 -0.3392
C 0.8341 -0.0145 0.2791
O 1.2585 -1.1460 0.1755
C -0.2850 0.3504 1.2285
C -0.8218 -0.8817 1.9472
C -1.9180 -0.5285 2.8478
N -2.7850 -0.2204 3.5477
H 0.6238 -1.1723 -2.1264
H -0.6992 -0.0152 -1.8345
H -0.2851 -0.4730 -3.4986
H 2.1658 2.1989 -1.8525
H 0.0965 1.0842 1.9383
H -1.0746 0.8542 0.6679
H -0.0290 -1.3595 2.5189
H -1.1781 -1.6184 1.2294

18
CO/C=N\C(=O)CCC#N conformer 4, 1.53 kcal/mol
C -1.1191 2.8035 1.3606
O -0.9038 1.4940 0.8295
C -1.5272 1.2458 -0.3337
N -1.4836 0.1326 -0.9228
C -0.7707 -0.9370 -0.3528
O -1.2925 -1.7607 0.3561
C 0.6710 -1.0143 -0.7962
C 1.3572 -2.2472 -0.2203
C 2.7532 -2.3190 -0.6483
N 3.8539 -2.3489 -1.0007
H -2.1746 2.9581 1.5769
H -0.7632 3.5629 0.6661
H -0.5480 2.8534 2.2798
H -2.0844 2.0757 -0.7606
H 1.1738 -0.0999 -0.4763
H 0.6986 -1.0199 -1.8859
H 0.8401 -3.1504 -0.5385
H 1.3194 -2.2289 0.8671

### C=CC(=O)CS(C)(=O)=O

{"conformer": "1", "shape": "C1-C2-C3-O4 169°; C2-C3-C5-S6 94°; C3-C5-S6-C7 64°", "delta_e_kcal_per_mol": 0.00}
{"conformer": "2", "shape": "C1-C2-C3-O4 10°; C2-C3-C5-S6 -84°; C3-C5-S6-C7 -64°", "delta_e_kcal_per_mol": 0.38}
{"conformer": "3", "shape": "C1-C2-C3-O4 -179°; C2-C3-C5-S6 76°; C3-C5-S6-C7 154°", "delta_e_kcal_per_mol": 2.66}
{"conformer": "4", "shape": "C1-C2-C3-O4 1°; C2-C3-C5-S6 -60°; C3-C5-S6-C7 -167°", "delta_e_kcal_per_mol": 2.83}

17
C=CC(=O)CS(C)(=O)=O conformer 1, 0.00 kcal/mol
C -1.9524 1.7466 -0.4076
C -1.3475 1.5450 0.7658
C -0.5479 0.3539 1.0993
O 0.1383 0.3253 2.1038
C -0.5658 -0.8596 0.1876
S 0.7768 -0.8550 -0.9913
C 2.2238 -0.9604 0.0086
O 0.7699 0.4175 -1.6517
O 0.6606 -2.0614 -1.7540
H -1.9011 1.0312 -1.2148
H -2.4893 2.6638 -0.5990
H -1.3701 2.2924 1.5474
H -1.4574 -0.9320 -0.4319
H -0.4630 -1.7597 0.7891
H 2.2492 -0.1245 0.7008
H 2.2190 -1.9090 0.5370
H 3.0568 -0.9142 -0.6892

17
C=CC(=O)CS(C)(=O)=O conformer 2, 0.38 kcal/mol
C 2.4481 0.1215 -1.8625
C 1.2254 -0.2595 -1.4890
C 0.9204 -0.5073 -0.0609
O 1.6794 -0.2176 0.8416
C -0.4200 -1.1404 0.2621
S -1.7164 0.0833 0.3484
C -1.2480 1.0891 1.7181
O -1.6344 0.8740 -0.8451
O -2.9295 -0.6002 0.6785
H 3.2228 0.2583 -1.1210
H 2.6883 0.2993 -2.8997
H 0.4266 -0.4000 -2.2032
H -0.7604 -1.8208 -0.5183
H -0.3768 -1.6504 1.2210
H -1.2625 0.4873 2.6217
H -0.2631 1.5102 1.5396
H -1.9998 1.8733 1.7686

17
C=CC(=O)CS(C)(=O)=O conformer 3, 2.66 kcal/mol
C 1.5013 -2.1001 0.1297
C 1.6326 -1.4053 -1.0033
C 0.6820 -0.3827 -1.4726
O 0.8544 0.1984 -2.5225
C -0.5677 -0.0631 -0.6555
S -0.2053 0.9377 0.7876
C -1.7370 1.7728 1.0621
O 0.7783 1.9077 0.4170
O 0.0227 0.0688 1.9062
H 0.6840 -1.9381 0.8173
H 2.2419 -2.8347 0.4100
H 2.4720 -1.5587 -1.6678
H -1.0848 -0.9554 -0.3083
H -1.2140 0.5301 -1.2983
H -2.5226 1.0403 1.2256
H -1.5849 2.3679 1.9597
H -1.9528 2.4143 0.2129

17
C=CC(=O)CS(C)(=O)=O conformer 4, 2.83 kcal/mol
C -2.3282 -2.2534 0.6325
C -1.4704 -1.3960 0.0762
C -1.2355 -0.0687 0.6939
O -1.7763 0.2975 1.7131
C -0.2939 0.8878 -0.0313
S 1.3472 0.2066 -0.2123
C 2.2985 1.6118 -0.6985
O 1.3335 -0.7197 -1.3076
O 1.7927 -0.2152 1.0806
H -2.8552 -1.9840 1.5370
H -2.5097 -3.2246 0.1977
H -0.9171 -1.6386 -0.8205
H -0.2194 1.8007 0.5546
H -0.6600 1.0969 -1.0369
H 2.2885 2.3455 0.1021
H 3.3072 1.2368 -0.8570
H 1.8982 2.0165 -1.6238

### CC(=O)O[C@@H]1O[C@H]1C(C)=O

{"conformer": "1", "shape": "C1-C2-O4-C5 179°; C2-O4-C5-O6 -95°; O6-C7-C8-C9 16°", "delta_e_kcal_per_mol": 0.00}
{"conformer": "2", "shape": "C1-C2-O4-C5 179°; C2-O4-C5-O6 -171°; O6-C7-C8-C9 19°", "delta_e_kcal_per_mol": 1.02}
{"conformer": "3", "shape": "C1-C2-O4-C5 178°; C2-O4-C5-O6 153°; O6-C7-C8-C9 -164°", "delta_e_kcal_per_mol": 1.87}

18
CC(=O)O[C@@H]1O[C@H]1C(C)=O conformer 1, 0.00 kcal/mol
C -2.1050 1.9177 -2.2275
C -0.8327 1.3329 -1.7050
O 0.2606 1.4563 -2.1796
O -1.0692 0.6124 -0.5660
C 0.0631 0.0201 -0.0152
O 0.2988 -1.3047 -0.3823
C -0.1791 -1.0409 0.9567
C 0.7756 -1.2927 2.0855
C 2.2309 -1.4326 1.7471
O 0.3381 -1.3736 3.2112
H -1.9004 2.4627 -3.1412
H -2.8220 1.1212 -2.4132
H -2.5342 2.5817 -1.4801
H 0.9270 0.6690 0.0135
H -1.2071 -1.3216 1.1460
H 2.3697 -2.2930 1.0935
H 2.8009 -1.5528 2.6620
H 2.5851 -0.5622 1.1946

18
CC(=O)O[C@@H]1O[C@H]1C(C)=O conformer 2, 1.02 kcal/mol
C 1.2873 -2.9494 -1.5456
C 0.9680 -1.5101 -1.2944
O 0.9864 -0.6246 -2.1047
O 0.6333 -1.3161 0.0109
C 0.3438 0.0052 0.3617
O 0.2014 0.1800 1.7270
C -0.9861 0.2964 0.9046
C -1.6077 1.6534 0.7798
C -0.7591 2.8437 1.1197
O -2.7574 1.7342 0.4100
H 0.3930 -3.5484 -1.3841
H 1.6316 -3.0657 -2.5664
H 2.0451 -3.2898 -0.8442
H 0.9265 0.7344 -0.1831
H -1.6813 -0.5288 0.9887
H 0.1460 2.8549 0.5118
H -1.3306 3.7495 0.9490
H -0.4405 2.7811 2.1594

18
CC(=O)O[C@@H]1O[C@H]1C(C)=O conformer 3, 1.87 kcal/mol
C 0.7084 2.6678 1.9647
C 0.1730 1.3941 1.3909
O -0.9775 1.1511 1.1432
O 1.1765 0.5091 1.1602
C 0.7463 -0.7263 0.6608
O 1.6999 -1.3782 -0.0929
C 0.5330 -0.8884 -0.7764
C -0.4679 -1.9133 -1.2279
C -1.4637 -1.4372 -2.2460
O -0.4741 -3.0218 -0.7485
H -0.1166 3.3283 2.2044
H 1.3674 3.1402 1.2389
H 1.2964 2.4530 2.8536
H 0.1913 -1.3227 1.3736
H 0.7105 -0.0277 -1.4095
H -2.1944 -2.2160 -2.4367
H -0.9491 -1.1753 -3.1714
H -1.9593 -0.5367 -1.8810

### CCO[C@@H]1C[C@@](F)(N(C)C)O[C@H]1C(N)=O

{"conformer": "1", "shape": "C1-C2-O3-C4 -178°; C2-O3-C4-C5 -79°; C5-C6-N8-C9 178°; O11-C12-C13-N14 13°; C12-C13-N14-H31 176°; hydrogen bond N14-H···N8 2.29 Å", "delta_e_kcal_per_mol": 0.00}
{"conformer": "2", "shape": "C1-C2-O3-C4 172°; C2-O3-C4-C5 59°; C5-C6-N8-C9 176°; O11-C12-C13-N14 23°; C12-C13-N14-H31 176°; hydrogen bond N14-H···N8 2.15 Å", "delta_e_kcal_per_mol": 1.73}
{"conformer": "3", "shape": "C1-C2-O3-C4 179°; C2-O3-C4-C5 -169°; C5-C6-N8-C9 -62°; O11-C12-C13-N14 -3°; C12-C13-N14-H31 -174°", "delta_e_kcal_per_mol": 2.98}
{"conformer": "4", "shape": "C1-C2-O3-C4 -179°; C2-O3-C4-C5 -82°; C5-C6-N8-C9 56°; O11-C12-C13-N14 -7°; C12-C13-N14-H31 -175°", "delta_e_kcal_per_mol": 3.19}

### CCO[C@@H]1C[C@](F)(N(C)C)O[C@@H]1C(N)=O

{"conformer": "1", "shape": "C1-C2-O3-C4 -178°; C2-O3-C4-C5 -171°; C5-C6-N8-C9 -177°; O11-C12-C13-N14 -25°; C12-C13-N14-H31 3°; hydrogen bond N14-H···N8 2.22 Å", "delta_e_kcal_per_mol": 0.00}
{"conformer": "2", "shape": "C1-C2-O3-C4 81°; C2-O3-C4-C5 -170°; C5-C6-N8-C9 57°; O11-C12-C13-N14 -26°; C12-C13-N14-H31 -179°; hydrogen bond N14-H···N8 2.23 Å", "delta_e_kcal_per_mol": 1.64}
{"conformer": "3", "shape": "C1-C2-O3-C4 179°; C2-O3-C4-C5 -85°; C5-C6-N8-C9 173°; O11-C12-C13-N14 -3°; C12-C13-N14-H31 -7°", "delta_e_kcal_per_mol": 2.37}
{"conformer": "4", "shape": "C1-C2-O3-C4 83°; C2-O3-C4-C5 -145°; C5-C6-N8-C9 56°; O11-C12-C13-N14 -12°; C12-C13-N14-H31 -5°", "delta_e_kcal_per_mol": 2.38}
{"conformer": "5", "shape": "C1-C2-O3-C4 -175°; C2-O3-C4-C5 -73°; C5-C6-N8-C9 -177°; O11-C12-C13-N14 -32°; C12-C13-N14-H31 12°; hydrogen bond N14-H···N8 2.24 Å", "delta_e_kcal_per_mol": 2.94}

### CCO[C@@H]1C[C@](F)(N(C)C)O[C@H]1C(N)=O

{"conformer": "1", "shape": "C1-C2-O3-C4 -180°; C2-O3-C4-C5 -168°; C5-C6-N8-C9 -176°; O11-C12-C13-N14 13°; C12-C13-N14-H31 174°", "delta_e_kcal_per_mol": 0.00}
{"conformer": "2", "shape": "C1-C2-O3-C4 70°; C2-O3-C4-C5 -173°; C5-C6-N8-C9 -176°; O11-C12-C13-N14 -2°; C12-C13-N14-H31 173°", "delta_e_kcal_per_mol": 0.70}
{"conformer": "3", "shape": "C1-C2-O3-C4 -178°; C2-O3-C4-C5 -77°; C5-C6-N8-C9 57°; O11-C12-C13-N14 -13°; C12-C13-N14-H31 17°", "delta_e_kcal_per_mol": 1.63}
{"conformer": "4", "shape": "C1-C2-O3-C4 179°; C2-O3-C4-C5 -168°; C5-C6-N8-C9 -69°; O11-C12-C13-N14 -1°; C12-C13-N14-H31 175°", "delta_e_kcal_per_mol": 1.67}
{"conformer": "5", "shape": "C1-C2-O3-C4 73°; C2-O3-C4-C5 -173°; C5-C6-N8-C9 -67°; O11-C12-C13-N14 -5°; C12-C13-N14-H31 10°", "delta_e_kcal_per_mol": 2.34}